Computed conformers (isolated molecules, atoms numbered as in the SMILES, hydrogens last, ±0.4 kJ/mol):

**NC[C@@H]1CCSCS[C@@]2(C(=O)O)N[C@H](C(F)F)C[C@H]12**

| conformer | shape | relative energy (kJ/mol) |
| --- | --- | --- |
| 1 | H20-N1-C2-C3 -73°; N1-C2-C3-C4 -74°; S8-C9-C10-O11 150°; C9-C10-O12-H31 179°; N13-C14-C15-F16 174° | 0.0 |
| 2 | H20-N1-C2-C3 -166°; N1-C2-C3-C4 -68°; S8-C9-C10-O11 163°; C9-C10-O12-H31 178°; N13-C14-C15-F16 173° | 1.4 |
| 3 | H20-N1-C2-C3 88°; N1-C2-C3-C4 -177°; S8-C9-C10-O11 -53°; C9-C10-O12-H31 -2°; N13-C14-C15-F16 62°; hydrogen bond O12-H···N13 1.87 Å | 13.0 |
| 4 | H20-N1-C2-C3 86°; N1-C2-C3-C4 60°; S8-C9-C10-O11 136°; C9-C10-O12-H31 -174°; N13-C14-C15-F16 66°; hydrogen bond N1-H···O11 2.24 Å; hydrogen bond N13-H···O11 2.08 Å | 15.0 |
| 5 | H20-N1-C2-C3 76°; N1-C2-C3-C4 -74°; S8-C9-C10-O11 -45°; C9-C10-O12-H31 -179°; N13-C14-C15-F16 65° | 17.3 |

**NC[C@@H]1CCSCS[C@]2(C(=O)O)N[C@@H](C(F)F)C[C@H]12**

| conformer | shape | relative energy (kJ/mol) |
| --- | --- | --- |
| 1 | H20-N1-C2-C3 -72°; N1-C2-C3-C4 -57°; S8-C9-C10-O11 60°; C9-C10-O12-H31 0°; N13-C14-C15-F16 66°; hydrogen bond O12-H···N13 1.91 Å | 0.0 |
| 2 | H20-N1-C2-C3 173°; N1-C2-C3-C4 74°; S8-C9-C10-O11 59°; C9-C10-O12-H31 1°; N13-C14-C15-F16 -177°; hydrogen bond O12-H···N13 1.90 Å | 0.6 |
| 3 | H20-N1-C2-C3 -166°; N1-C2-C3-C4 65°; S8-C9-C10-O11 91°; C9-C10-O12-H31 177°; N13-C14-C15-F16 179° | 6.9 |
| 4 | H20-N1-C2-C3 -88°; N1-C2-C3-C4 -173°; S8-C9-C10-O11 54°; C9-C10-O12-H31 2°; N13-C14-C15-F16 -58°; hydrogen bond O12-H···N13 1.92 Å | 7.3 |
| 5 | H20-N1-C2-C3 171°; N1-C2-C3-C4 -57°; S8-C9-C10-O11 87°; C9-C10-O12-H31 178°; N13-C14-C15-F16 -58° | 11.8 |

**NC[C@@H]1CCc2cccc(CCO)c21**

| conformer | shape | relative energy (kJ/mol) |
| --- | --- | --- |
| 1 | H15-N1-C2-C3 69°; N1-C2-C3-C4 -173°; C9-C10-C11-C12 -62°; C10-C11-C12-O13 -55°; C11-C12-O13-H31 -31°; hydrogen bond O13-H···N1 1.90 Å | 0.0 |
| 2 | H15-N1-C2-C3 -175°; N1-C2-C3-C4 56°; C9-C10-C11-C12 91°; C10-C11-C12-O13 -63°; C11-C12-O13-H31 58° | 3.9 |
| 3 | H15-N1-C2-C3 175°; N1-C2-C3-C4 -68°; C9-C10-C11-C12 91°; C10-C11-C12-O13 -62°; C11-C12-O13-H31 57° | 4.9 |
| 4 | H15-N1-C2-C3 68°; N1-C2-C3-C4 -74°; C9-C10-C11-C12 90°; C10-C11-C12-O13 -63°; C11-C12-O13-H31 58° | 6.4 |
| 5 | H15-N1-C2-C3 175°; N1-C2-C3-C4 -68°; C9-C10-C11-C12 87°; C10-C11-C12-O13 177°; C11-C12-O13-H31 65° | 9.8 |

**NC[C@@H]1CCc2ncoc2[C@H]([N+](=O)[O-])C1**

| conformer | shape | relative energy (kJ/mol) |
| --- | --- | --- |
| 1 | H16-N1-C2-C3 -78°; N1-C2-C3-C4 -164°; C10-C11-N12-O13 1°; hydrogen bond N1-H···O14 2.26 Å | 0.0 |
| 2 | H16-N1-C2-C3 -68°; N1-C2-C3-C4 -56°; C10-C11-N12-O13 -3° | 0.2 |
| 3 | H16-N1-C2-C3 52°; N1-C2-C3-C4 -165°; C10-C11-N12-O13 1°; hydrogen bond N1-H···O14 2.30 Å | 3.2 |
| 4 | H16-N1-C2-C3 75°; N1-C2-C3-C4 -174°; C10-C11-N12-O13 127° | 3.9 |
| 5 | H16-N1-C2-C3 -169°; N1-C2-C3-C4 -169°; C10-C11-N12-O13 -45° | 5.4 |

**NC[C@@H]1CCc2sc(CCO)nc2C1**

| conformer | shape | relative energy (kJ/mol) |
| --- | --- | --- |
| 1 | H15-N1-C2-C3 171°; N1-C2-C3-C4 -65°; S7-C8-C9-C10 148°; C8-C9-C10-O11 66°; C9-C10-O11-H28 -55°; hydrogen bond O11-H···N12 2.05 Å | 0.0 |
| 2 | H15-N1-C2-C3 -174°; N1-C2-C3-C4 -179°; S7-C8-C9-C10 144°; C8-C9-C10-O11 66°; C9-C10-O11-H28 -54°; hydrogen bond O11-H···N12 2.04 Å | 1.9 |
| 3 | H15-N1-C2-C3 56°; N1-C2-C3-C4 -178°; S7-C8-C9-C10 141°; C8-C9-C10-O11 67°; C9-C10-O11-H28 -53°; hydrogen bond O11-H···N12 2.04 Å | 2.0 |
| 4 | H15-N1-C2-C3 167°; N1-C2-C3-C4 60°; S7-C8-C9-C10 150°; C8-C9-C10-O11 66°; C9-C10-O11-H28 -56°; hydrogen bond O11-H···N12 2.05 Å | 2.4 |
| 5 | H15-N1-C2-C3 -55°; N1-C2-C3-C4 -58°; S7-C8-C9-C10 149°; C8-C9-C10-O11 66°; C9-C10-O11-H28 -56°; hydrogen bond O11-H···N12 2.05 Å | 5.0 |

**NC[C@@H]1CCc2sccc2[C@H]1N**

| conformer | shape | relative energy (kJ/mol) |
| --- | --- | --- |
| 1 | H13-N1-C2-C3 67°; N1-C2-C3-C4 -172°; C10-C11-N12-H25 172°; hydrogen bond N12-H···N1 2.20 Å | 0.0 |
| 2 | H13-N1-C2-C3 -78°; N1-C2-C3-C4 58°; C10-C11-N12-H25 -70° | 1.4 |
| 3 | H13-N1-C2-C3 -72°; N1-C2-C3-C4 -68°; C10-C11-N12-H25 -68° | 1.5 |
| 4 | H13-N1-C2-C3 64°; N1-C2-C3-C4 -177°; C10-C11-N12-H25 -171°; hydrogen bond N12-H···N1 2.19 Å | 2.9 |
| 5 | H13-N1-C2-C3 -65°; N1-C2-C3-C4 -55°; C10-C11-N12-H25 -60° | 3.6 |